**Tautomers, calculated (isolated molecules, 298.15 K, machine-learned potential, ±0.5 kcal/mol)**

tautomer A: tautomer B; ΔH (A to B) (kcal/mol); ΔG (A to B) (kcal/mol)
CN(C)COC(=O)C(N)C1CC1: CN(C)COC(O)C(=N)C1CC1; 17.6; 17.9
CN(C)COC(=O)C(N)C1CC1: CN(C)COC(O)=C(N)C1CC1; 24.7; 24.9
CN(C)COC(=O)C(N)C1CC1: CN(C)COC(O)C(N)=C1CC1; 31.2; 31.3
CN(C)COC(=O)C(N)C=O: CN(C)COC(O)=C(N)C=O; 12.2; 12.2
CN(C)COC(=O)C(N)C=O: CN(C)COC(=O)C(=N)CO; 3.4; 3.2
CN(C)COC(=O)C(N)C=O: CN(C)COC(=O)C(N)=CO; -0.8; -1.1
CN(C)COC(=O)C(N)C=O: CN(C)COC(O)C(=N)C=O; 19.9; 20.6
CN(C)COC(=O)C(N)Cc1ccccc1: CN(C)COC(O)C(N)=Cc1ccccc1; 21.2; 21.5
CN(C)COC(=O)C(N)Cc1ccccc1: CN(C)COC(O)=C(N)Cc1ccccc1; 24.0; 24.6
CN(C)COC(=O)C(N)Cc1ccccc1: CN(C)COC(O)C(=N)Cc1ccccc1; 20.8; 21.9
CN(C)COC(=O)C(N)N: CN(C)COC(O)=C(N)N; 21.9; 22.4
CN(C)COC(=O)C(N)N: CN(C)COC(O)C(=N)N; 9.0; 10.0
CN(C)COC(=O)C(N)O: CN(C)COC(O)C(=N)O; 10.8; 12.0
CN(C)COC(=O)C(N)O: CN(C)COC(O)=C(N)O; 25.5; 26.0
CN(C)COC(=O)C(N)O: CN(C)COC(O)C(N)=O; -1.5; -0.6
CN(C)COC(=O)C(N)c1ccccc1: CN(C)COC(O)C(=N)c1ccccc1; 17.7; 18.2
CN(C)COC(=O)C(N)c1ccccc1: CN(C)COC(O)=C(N)c1ccccc1; 20.9; 21.2
COC(=O)C(N)C(=O)OCC#N: COC(=O)C(N)=C(O)OCC#N; 12.1; 12.6
COC(=O)C(N)C(=O)OCC#N: COC(O)C(=N)C(=O)OCC#N; 22.0; 22.2
COC(=O)C(N)C(=O)OCC#N: COC(O)=C(N)C(=O)OCC#N; 11.4; 11.8
COC(=O)C(N)C(=O)OCC#N: COC(=O)C(=N)C(O)OCC#N; 16.8; 17.1
COC(=O)C(N)C(=O)OCC(C)=O: COC(O)=C(N)C(=O)OC=C(C)O; 19.7; 20.4
COC(=O)C(N)C(=O)OCC(C)=O: C=C(O)COC(O)=C(N)C(=O)OC; 22.1; 23.8
COC(=O)C(N)C(=O)OCC(C)=O: C=C(O)COC(=O)C(=N)C(O)OC; 31.2; 32.5
COC(=O)C(N)C(=O)OCC(C)=O: COC(=O)C(=N)C(O)OCC(C)=O; 19.8; 20.0
COC(=O)C(N)C(=O)OCC1CC1: COC(=O)C(=N)C(O)OCC1CC1; 20.1; 20.2
COC(=O)C(N)C(=O)OCC1CC1: COC(O)=C(N)C(=O)OCC1CC1; 11.8; 12.2
COC(=O)C(N)C(=O)OCC1CC1: COC(=O)C(N)=C(O)OCC1CC1; 11.7; 12.1
COC(=O)C(N)C(=O)OCC1CC1: COC(O)C(=N)C(=O)OCC1CC1; 20.1; 20.3
COC(=O)C(N)C(=O)OCCO: COC(=O)C(N)=C(O)OCCO; 10.4; 10.7
COC(=O)C(N)C(=O)OCCO: COC(=O)C(=N)C(O)OCCO; 18.6; 19.2
COC(=O)C(N)C(=O)OCCO: COC(O)=C(N)C(=O)OCCO; 12.9; 13.0
COC(=O)C(N)C(=O)OCCO: COC(O)C(=N)C(=O)OCCO; 21.0; 20.8
COC(=O)C(N)C(=O)OCCc1ccccc1: COC(O)C(=N)C(=O)OCCc1ccccc1; 22.6; 23.3
COC(=O)C(N)C(=O)OCCc1ccccc1: COC(=O)C(=N)C(O)OCCc1ccccc1; 22.6; 23.0
COC(=O)C(N)C(=O)OCCc1ccccc1: COC(=O)C(N)=C(O)OCCc1ccccc1; 11.8; 12.5
COC(=O)C(N)C(=O)OCCc1ccccc1: COC(O)=C(N)C(=O)OCCc1ccccc1; 12.5; 12.5
COC(=O)C(N)C(=O)OCCl: COC(=O)C(N)=C(O)OCCl; 12.7; 12.8
COC(=O)C(N)C(=O)OCCl: COC(O)=C(N)C(=O)OCCl; 14.6; 14.9
COC(=O)C(N)C(=O)OCCl: COC(O)C(=N)C(=O)OCCl; 21.0; 21.3
COC(=O)C(N)C(=O)OCCl: COC(=O)C(=N)C(O)OCCl; 17.1; 17.4